Isomers (computed, gas phase, 298.15 K):

C11H12N2O2 (±0.2 kcal/mol)

| isomer | ΔH relative to the lowest isomer listed (kcal/mol) |
| --- | --- |
| CC[C@H]1C(=O)NC(=O)[C@H]1c1ccncc1 | 1.3 |
| CC[C@H]1C(=O)NC(=O)[C@@H]1c1ccncc1 | 0.0 |

C8H14O2 (±0.2 kcal/mol)

| isomer | ΔH relative to the lowest isomer listed (kcal/mol) |
| --- | --- |
| CC(=O)/C=C(/O)CC(C)C | 10.2 |
| CC(=O)/C=C(\O)CC(C)C | 0.0 |

C13H19F3N6O (±0.3 kcal/mol)

| isomer | ΔH relative to the lowest isomer listed (kcal/mol) |
| --- | --- |
| NNc1cc(C(N)=O)c([C@H](F)C(F)F)c(NC[C@H]2CCCN2)n1 | 1.6 |
| NNc1cc(C(N)=O)c([C@H](F)C(F)F)c(NC[C@@H]2CCCN2)n1 | 0.0 |

C6H6FN3O3 (±0.6 kcal/mol)

| isomer | ΔH relative to the lowest isomer listed (kcal/mol) |
| --- | --- |
| O=C(C/C(=C/F)NO)c1cnno1 | 43.7 |
| C=Cc1[nH]nc(OCF)c1[N+](=O)[O-] | 41.6 |
| O=[N+]([O-])[C@H](O)Cc1nccc(F)n1 | 0.0 |

C9H12O2 (±0.5 kcal/mol)

| isomer | ΔH relative to the lowest isomer listed (kcal/mol) |
| --- | --- |
| C=CC[C@H]1[C@H]2[C@@H](OC(C)=O)[C@@H]12 | 45.6 |
| C=CCC=C=CCOC(C)=O | 32.7 |
| C=CCc1ccc(COC)o1 | 28.1 |
| CO[C@H](C)Oc1ccccc1 | 0.0 |

C12H9F3 (±0.2 kcal/mol)

| isomer | ΔH relative to the lowest isomer listed (kcal/mol) |
| --- | --- |
| C#CC/C=C\c1cccc(C(F)(F)F)c1 | 2.0 |
| C#CC/C=C/c1cccc(C(F)(F)F)c1 | 0.0 |

C18H25NO2S (±0.3 kcal/mol)

| isomer | ΔH relative to the lowest isomer listed (kcal/mol) |
| --- | --- |
| CS[C@]1(CO[C@@]23CCC[C@H]2COC3)Cc2ccccc2CN1 | 9.3 |
| CS[C@]1(CO[C@]23CCC[C@@H]2COC3)Cc2ccccc2CN1 | 8.3 |
| CS[C@]1(CO[C@]23CCC[C@H]2COC3)Cc2ccccc2CN1 | 1.0 |
| CS[C@]1(CO[C@@]23CCC[C@@H]2COC3)Cc2ccccc2CN1 | 0.0 |

C9H15NO4 (±0.2 kcal/mol)

| isomer | ΔH relative to the lowest isomer listed (kcal/mol) |
| --- | --- |
| NCC(=O)OC[C@H]1CC[C@@H]1OCC=O | 0.8 |
| NCC(=O)OC[C@H]1CC[C@H]1OCC=O | 0.0 |